# Calculated conformers of COCNC(=O)CBr (isolated molecules, atoms numbered as in the SMILES, hydrogens last, machine-learned potential, ±0.1 kcal/mol)

{"conformer": "1", "shape": "C1-O2-C3-N4 70°; O2-C3-N4-C5 -102°; C3-N4-C5-O6 -3°; N4-C5-C7-Br8 -6°", "relative_energy_kcal_per_mol": 0.00}
{"conformer": "2", "shape": "C1-O2-C3-N4 71°; O2-C3-N4-C5 -101°; C3-N4-C5-O6 -1°; N4-C5-C7-Br8 1°", "relative_energy_kcal_per_mol": 0.02}
{"conformer": "3", "shape": "C1-O2-C3-N4 176°; O2-C3-N4-C5 -92°; C3-N4-C5-O6 -8°; N4-C5-C7-Br8 -2°", "relative_energy_kcal_per_mol": 1.82}
{"conformer": "4", "shape": "C1-O2-C3-N4 -67°; O2-C3-N4-C5 -70°; C3-N4-C5-O6 172°; N4-C5-C7-Br8 -78°", "relative_energy_kcal_per_mol": 3.25}